Bond dissociation enthalpies, calculated (isolated molecules, 298.15 K, from a machine-learned potential, ±0.5 kcal/mol)

CN(C)c1ncc(Br)cn1:

bond	radicals formed	bond dissociation enthalpy (kcal/mol)
C-N	[CH3] + C[N]c1ncc(Br)cn1	82.8
C-Br	CN(C)c1nc[c]cn1 + [Br]	83.6
C-H	[CH2]N(C)c1ncc(Br)cn1 + [H]	91.2
C-N	C[N]C + Brc1cn[c]nc1	103.9
C-H	CN(C)c1n[c]c(Br)cn1 + [H]	106.8

CN(C)c1ncc(C#N)cn1:

bond	radicals formed	bond dissociation enthalpy (kcal/mol)
C-N	[CH3] + C[N]c1ncc(C#N)cn1	85.7
C-H	[CH2]N(C)c1ncc(C#N)cn1 + [H]	91.3
C-H	CN(C)c1n[c]c(C#N)cn1 + [H]	106.6
C-N	C[N]C + N#Cc1cn[c]nc1	107.0
C-C	CN(C)c1nc[c]cn1 + [C]#N	136.9

CN(C)c1ncc(C(=O)O)cn1:

bond	radicals formed	bond dissociation enthalpy (kcal/mol)
C-N	[CH3] + C[N]c1ncc(C(=O)O)cn1	85.8
C-H	[CH2]N(C)c1ncc(C(=O)O)cn1 + [H]	91.4
C-N	C[N]C + O=C(O)c1cn[c]nc1	106.3
C-H	CN(C)c1n[c]c(C(=O)O)cn1 + [H]	107.6
C-O	CN(C)c1ncc([C]=O)cn1 + [OH]	109.2
O-H	CN(C)c1ncc(C([O])=O)cn1 + [H]	110.1
C-C	CN(C)c1nc[c]cn1 + O=[C]O	111.0

CN(C)c1ncc(C(F)(F)F)cn1:

bond	radicals formed	bond dissociation enthalpy (kcal/mol)
C-N	[CH3] + C[N]c1ncc(C(F)(F)F)cn1	85.6
C-H	[CH2]N(C)c1ncc(C(F)(F)F)cn1 + [H]	91.4
C-N	C[N]C + FC(F)(F)c1cn[c]nc1	105.8
C-H	CN(C)c1n[c]c(C(F)(F)F)cn1 + [H]	106.2
C-C	CN(C)c1nc[c]cn1 + F[C](F)F	113.0
C-F	CN(C)c1ncc([C](F)F)cn1 + [F]	120.3